Geometry and vibrations (computed, isolated molecules, Å, at the energy minimum)

**CC(C)(C)[C@@H]1CCC[C@H]([N+](=O)[O-])[C@@H]1Oc1snnc1Cl, C12H18ClN3O3S**

Vibrational wavenumbers, cm⁻¹: 14, 27, 44, 57, 69, 90, 120, 131, 159, 172, 207, 223, 232, 251, 275, 284, 292, 307, 317, 321, 342, 360, 392, 428, 442, 445, 489, 491, 520, 540, 557, 571, 608, 668, 699, 735, 757, 795, 809, 855, 877, 909, 916, 931, 947, 953, 959, 963, 980, 993, 1026, 1040, 1056, 1067, 1097, 1130, 1162, 1185, 1211, 1244, 1256, 1262, 1278, 1280, 1287, 1302, 1326, 1332, 1337, 1352, 1370, 1386, 1387, 1394, 1405, 1406, 1408, 1418, 1436, 1487, 1490, 1493, 1496, 1500, 1509, 1513, 1520, 1527, 1538, 1609, 2986, 3023, 3025, 3030, 3041, 3056, 3074, 3089, 3094, 3096, 3098, 3104, 3105, 3110, 3112, 3119, 3128, 3136
Zero-point energy: 8.274 eV
Entropy at 298.15 K (vibrations below 60 cm^-1 counted as 60): 602.4 J/(mol K)
Rotational constants (GHz): 0.339, 0.269, 0.216

38
C12H18ClN3O3S
H 1.834 -0.801 2.089
C 0.216 2.661 -1.020
H 3.247 -1.449 0.067
H -0.986 -2.315 0.137
H -0.181 2.974 -0.056
H 2.261 2.985 -0.448
H 1.185 -0.372 -1.575
O -1.067 0.664 0.642
C 2.432 -2.115 -0.210
H 2.481 -2.288 -1.286
Cl -1.691 0.970 3.631
C -2.217 0.153 1.085
C 0.874 -0.195 -0.536
H 2.770 0.617 0.106
C 1.735 0.944 0.018
C 0.002 -2.558 -0.254
C -2.611 0.230 2.402
O -2.453 2.967 -1.267
H 0.259 -3.551 0.115
C 1.065 -1.552 0.193
N -3.810 -0.334 2.674
H -0.307 1.221 -2.553
N -4.383 -0.854 1.646
C 1.023 -1.425 1.717
H -0.062 -2.615 -1.343
H -1.214 -0.488 -1.079
H 0.150 3.513 -1.695
H 0.084 -1.004 2.072
H 2.601 -3.068 0.292
C 1.657 2.182 -0.869
H 1.137 -2.414 2.163
S -3.461 -0.653 0.237
H 1.391 1.199 1.022
N -2.069 1.910 -1.730
H 2.075 1.953 -1.854
C -0.573 0.285 -0.658
C -0.623 1.521 -1.554
O -2.771 1.101 -2.324

**CC(C)(C)[C@@H]1CCC[C@H]([N+](=O)[O-])[C@H]1Oc1snnc1Cl, C12H18ClN3O3S**

Vibrational wavenumbers, cm⁻¹: 26, 33, 35, 47, 72, 93, 105, 129, 151, 182, 191, 204, 240, 254, 278, 283, 301, 306, 312, 330, 340, 374, 393, 406, 424, 449, 474, 497, 523, 532, 550, 578, 585, 668, 698, 715, 746, 782, 816, 858, 874, 902, 917, 944, 950, 952, 960, 971, 997, 1012, 1036, 1043, 1061, 1086, 1114, 1140, 1157, 1166, 1212, 1248, 1255, 1258, 1272, 1279, 1285, 1287, 1324, 1330, 1339, 1354, 1372, 1379, 1391, 1393, 1404, 1408, 1411, 1415, 1438, 1484, 1491, 1492, 1498, 1500, 1510, 1515, 1520, 1530, 1536, 1615, 3000, 3028, 3030, 3034, 3039, 3040, 3048, 3072, 3094, 3102, 3102, 3105, 3108, 3113, 3117, 3118, 3132, 3160
Zero-point energy: 8.273 eV
Entropy at 298.15 K (vibrations below 60 cm^-1 counted as 60): 604.5 J/(mol K)
Rotational constants (GHz): 0.360, 0.256, 0.196

38
C12H18ClN3O3S
C 0.103 2.458 1.795
S -2.169 -0.959 -2.462
C 0.055 0.948 1.979
H 0.764 -1.338 3.188
O -0.547 3.342 -2.583
H -1.391 -1.507 1.861
H -1.321 -1.930 0.144
N -0.875 -2.116 -4.233
H 1.591 0.491 0.553
H 1.589 -3.119 0.217
C -0.486 -0.675 -2.480
H 1.554 -2.696 2.407
N -2.078 -2.006 -3.791
C -0.214 2.128 -0.624
H -1.774 2.640 0.745
H -0.644 3.954 0.408
H 0.887 -2.129 -1.046
C -0.720 2.882 0.591
H -1.314 0.303 -0.349
H 2.375 -1.613 -0.261
C 0.612 -1.366 0.998
Cl 1.682 -1.420 -3.955
H -0.270 2.955 2.691
O 0.267 0.088 -1.685
H 0.802 2.423 -0.879
C -0.783 -1.984 1.091
H -0.972 0.647 2.205
C -0.275 0.617 -0.460
H 2.304 -1.103 2.350
H -0.696 -3.040 1.350
O -2.164 2.069 -1.898
N -1.037 2.539 -1.811
C 0.031 -1.398 -3.531
C 1.408 -2.090 -0.095
H 1.139 2.778 1.661
C 0.559 0.172 0.749
H 0.659 0.682 2.842
C 1.349 -1.630 2.318

**C#CCN(C)/C=C\CCl, C7H10ClN**

Vibrational wavenumbers, cm⁻¹: 46, 78, 89, 125, 174, 220, 255, 276, 330, 371, 429, 497, 569, 648, 668, 670, 675, 768, 850, 924, 939, 968, 985, 1036, 1116, 1152, 1193, 1205, 1282, 1285, 1340, 1381, 1413, 1455, 1478, 1490, 1499, 1520, 1531, 1694, 2168, 3007, 3056, 3088, 3115, 3118, 3134, 3162, 3178, 3194, 3461
Zero-point energy: 4.235 eV
Entropy at 298.15 K (vibrations below 60 cm^-1 counted as 60): 420.8 J/(mol K)
Rotational constants (GHz): 1.870, 0.886, 0.726

19
C7H10ClN
C 1.268 -0.553 -1.852
C 0.548 0.807 0.840
H -2.170 0.353 1.336
H 0.738 1.220 1.832
C -0.135 1.828 0.030
H 1.269 -0.750 -2.918
C 0.385 -1.510 -1.144
H -0.895 -2.205 0.326
C -0.724 2.642 -0.636
N -0.217 -0.410 1.011
H -1.232 3.366 -1.223
H -1.826 -1.239 2.038
Cl 3.015 -0.711 -1.359
C -1.407 -0.258 1.827
H 1.014 0.487 -1.690
H 1.516 0.564 0.407
H -1.139 0.215 2.770
C -0.256 -1.381 0.035
H 0.247 -2.467 -1.629

**COC(=O)/C=N/C(=O)Cc1ccc(F)cc1, C11H10FNO3**

Vibrational wavenumbers, cm⁻¹: 14, 20, 29, 58, 78, 94, 112, 156, 169, 210, 232, 276, 323, 362, 400, 422, 427, 455, 508, 528, 584, 644, 668, 715, 726, 755, 813, 833, 848, 865, 885, 899, 952, 965, 979, 996, 1036, 1074, 1105, 1132, 1178, 1186, 1222, 1222, 1256, 1268, 1307, 1320, 1340, 1349, 1361, 1450, 1477, 1482, 1498, 1507, 1552, 1643, 1658, 1708, 1777, 1787, 3068, 3074, 3101, 3139, 3152, 3184, 3185, 3188, 3217, 3218
Zero-point energy: 5.296 eV
Entropy at 298.15 K (vibrations below 60 cm^-1 counted as 60): 525.1 J/(mol K)
Rotational constants (GHz): 0.695, 0.321, 0.250

26
C11H10FNO3
H -4.447 -2.646 0.258
H -3.652 -2.194 1.776
C -4.096 -1.813 0.860
C -0.305 0.985 -2.058
H -0.349 2.618 -0.686
O -0.084 0.778 -3.224
O -3.131 -1.046 0.126
H 4.417 -0.098 -0.152
O -1.808 -2.867 0.097
N -1.292 0.279 -1.338
C 0.398 2.037 -1.225
C 2.584 0.915 -0.693
H 2.882 1.083 -1.720
H -0.095 -1.417 -1.151
C 1.814 0.473 1.946
C 0.964 1.136 1.067
H -0.001 1.478 1.416
H 0.936 2.687 -1.911
C 1.339 1.366 -0.256
C 3.448 0.252 0.171
C 3.042 0.044 1.477
F 3.869 -0.595 2.318
H 1.539 0.290 2.974
C -2.031 -1.717 -0.191
C -1.035 -0.901 -0.957
H -4.905 -1.126 1.077

**COC(=O)/C=N\C(=O)Cc1ccc(F)cc1, C11H10FNO3**

Vibrational wavenumbers, cm⁻¹: 19, 31, 41, 65, 98, 121, 141, 154, 181, 204, 271, 302, 342, 358, 392, 420, 423, 456, 508, 544, 601, 617, 647, 709, 735, 772, 789, 828, 836, 861, 888, 932, 951, 959, 967, 984, 1027, 1037, 1112, 1113, 1179, 1186, 1206, 1219, 1237, 1264, 1273, 1322, 1338, 1367, 1402, 1449, 1459, 1480, 1498, 1506, 1556, 1647, 1662, 1720, 1784, 1800, 3050, 3071, 3095, 3154, 3157, 3180, 3193, 3194, 3215, 3216
Zero-point energy: 5.301 eV
Entropy at 298.15 K (vibrations below 60 cm^-1 counted as 60): 516.5 J/(mol K)
Rotational constants (GHz): 1.184, 0.242, 0.212

26
C11H10FNO3
N -1.169 2.044 -1.378
C -2.228 1.421 -1.676
C -0.280 1.596 -0.367
O -0.439 1.920 0.779
H 0.551 0.087 -1.597
H -2.904 1.831 -2.419
F 4.168 -1.346 3.086
H 1.780 -2.152 2.541
C 3.885 0.235 1.374
H -5.379 -1.518 -1.099
O -1.870 -0.587 -0.415
C 1.330 -0.782 0.931
C 1.796 0.274 0.148
H -4.286 -1.379 0.309
C 3.072 0.776 0.382
H -3.748 -2.248 -1.140
C 2.126 -1.335 1.925
H 4.878 0.614 1.566
H 0.332 -1.165 0.766
C -2.616 0.106 -1.058
O -3.884 -0.186 -1.340
C 3.392 -0.813 2.125
H 1.478 1.571 -1.534
C 0.922 0.859 -0.921
H 3.442 1.599 -0.214
C -4.350 -1.422 -0.775

**CC(=O)[C@@H]1CC[C@@H](Cl)C[C@@H]1O, C8H13ClO2**

Vibrational wavenumbers, cm⁻¹: 49, 79, 120, 138, 185, 210, 248, 278, 287, 330, 365, 429, 453, 517, 583, 610, 627, 689, 755, 832, 877, 897, 906, 930, 980, 1002, 1022, 1043, 1050, 1085, 1131, 1142, 1200, 1200, 1225, 1248, 1279, 1291, 1323, 1342, 1362, 1368, 1387, 1395, 1401, 1405, 1454, 1472, 1481, 1484, 1493, 1501, 1754, 3002, 3021, 3037, 3044, 3050, 3051, 3095, 3101, 3111, 3116, 3125, 3165, 3742
Zero-point energy: 5.553 eV
Entropy at 298.15 K (vibrations below 60 cm^-1 counted as 60): 435.1 J/(mol K)
Rotational constants (GHz): 2.189, 0.511, 0.455

24
C8H13ClO2
H 0.334 0.563 2.007
H 1.170 -1.206 -2.549
C 0.912 -1.125 -1.494
H 2.641 -0.088 1.309
O 0.129 1.067 -1.900
H -0.896 -1.015 0.532
H 1.530 -1.446 1.190
H 0.846 1.478 0.593
Cl 3.465 -1.790 -0.876
C -0.261 -0.170 -1.334
C -2.637 0.662 1.596
H -3.328 1.485 1.746
H -0.604 1.673 -1.737
C 2.105 -0.631 -0.698
H 0.628 -2.117 -1.137
H -1.997 0.538 2.469
H 2.464 0.307 -1.115
H -1.126 -0.572 -1.872
H -3.197 -0.266 1.473
C 1.771 -0.464 0.773
C 0.584 0.481 0.948
O -2.092 1.772 -0.432
C -0.625 -0.025 0.148
C -1.813 0.891 0.359